## Isomers of C8H9BO5, calculated (isolated molecules, 298.15 K, from a machine-learned potential, ±0.01 eV)

| isomer | relative enthalpy (eV) |
| --- | --- |
| O=C(/C=C/[C@@H](O)c1ccco1)B(O)O | 0.000 |
| O=C(/C=C\[C@@H](O)c1ccco1)B(O)O | 0.040 |